## Computed isomers of C5H11NO3S (isolated molecules, 298.15 K, ±0.5 kcal/mol)

isomer: enthalpy above the lowest of these (kcal/mol)
CN(C)COC(=O)OCS: 0.0
CCCS(=O)(=O)NCC=O: 7.1
CS(=O)(=O)[C@@H]1NCCCO1: 15.0